Conformers, computed (gas phase, atoms numbered as in the SMILES, hydrogens last, ±0.1 kcal/mol)

O=C(/C(=C\C1CCCCC1)c1cnncn1)c1cnc[nH]1:

| conformer | shape | energy above the lowest (kcal/mol) |
| --- | --- | --- |
| 1 | O1-C2-C3-C4 -113°; C3-C4-C5-C6 -127°; C2-C3-C11-C12 -6°; O1-C2-C17-C18 -174°; C4 on C5 equatorial | 0.00 |
| 2 | O1-C2-C3-C4 -102°; C3-C4-C5-C6 -120°; C2-C3-C11-C12 -158°; O1-C2-C17-C18 -180°; C4 on C5 equatorial | 1.02 |
| 3 | O1-C2-C3-C4 100°; C3-C4-C5-C6 111°; C2-C3-C11-C12 14°; O1-C2-C17-C18 179°; C4 on C5 equatorial | 2.92 |
| 4 | O1-C2-C3-C4 -113°; C3-C4-C5-C6 -130°; C2-C3-C11-C12 -14°; O1-C2-C17-C18 7°; C4 on C5 equatorial | 3.09 |

O=C(/C(=C\S)n1nc(Br)nc1Cl)c1cc2ncccc2cn1:

| conformer | shape | energy above the lowest (kcal/mol) |
| --- | --- | --- |
| 1 | O1-C2-C3-C4 14°; C3-C4-S5-H24 -6°; C2-C3-N6-N7 58°; O1-C2-C13-C14 31° | 0.00 |
| 2 | O1-C2-C3-C4 10°; C3-C4-S5-H24 173°; C2-C3-N6-N7 60°; O1-C2-C13-C14 29° | 0.70 |
| 3 | O1-C2-C3-C4 18°; C3-C4-S5-H24 -7°; C2-C3-N6-N7 -118°; O1-C2-C13-C14 23° | 0.96 |